# Isomers (calculated, isolated molecules, 298.15 K)

## C9H17NO (±0.02 eV)

| isomer | enthalpy above the lowest of these (eV) |
| --- | --- |
| CC(=O)[C@H]1C[C@@H](N)CC[C@@H]1C | 0.000 |
| C1CN[C@H]2CCCC[C@@H]2OC1 | 0.730 |
| C1CNCC[C@H]2OCC[C@H]2C1 | 1.062 |
| C1CCO[C@H]2CNC[C@H]2CC1 | 1.129 |

## C9H11ClO (±0.009 eV)

| isomer | enthalpy above the lowest of these (eV) |
| --- | --- |
| C#CC[C@H](C=C)OC/C=C\Cl | 0.000 |
| C#CC[C@H](C=C)OC/C=C/Cl | 0.002 |

## C10H17ClN6S (±0.03 eV)

| isomer | enthalpy above the lowest of these (eV) |
| --- | --- |
| Clc1nnnn1CCC[C@]12CNCC[C@H]1NSC2 | 0.000 |
| NN[C@H]1CNC[C@@H](Cl)[C@@H](CSc2cnncn2)C1 | 0.411 |

## C6H8ClF2N3O (±0.01 eV)

| isomer | enthalpy above the lowest of these (eV) |
| --- | --- |
| C#CC(F)(F)[C@H]1ONC[C@@]1(Cl)NN | 0.000 |
| C#CC(F)(F)[C@H]1ONC[C@]1(Cl)NN | 0.056 |

## C14H16O2 (±0.03 eV)

| isomer | enthalpy above the lowest of these (eV) |
| --- | --- |
| CC(=O)[C@H]1C[C@H](c2ccccc2)CCC1=O | 0.000 |
| C=C(C)/C=C/C(=O)OCCc1ccccc1 | 0.742 |
| C=CC/C=C/C(=O)OCCc1ccccc1 | 1.073 |
| O=C1[C@H](Cc2ccccc2)CC[C@@H]1[C@H]1CO1 | 1.304 |

## C6H13ClO3 (±0.02 eV)

| isomer | enthalpy above the lowest of these (eV) |
| --- | --- |
| COC(CO)(CCCl)OC | 0.000 |
| COC(CCCl)(OC)OC | 0.031 |
| COC(CCl)(CCO)OC | 0.043 |
| OCCCOCOCCCl | 0.077 |

## C9H19NO4S (±0.011 eV)

| isomer | enthalpy above the lowest of these (eV) |
| --- | --- |
| CCO[C@H]1CCCCOC[C@H]1S(N)(=O)=O | 0.000 |
| CCO[C@H]1CCCCOC[C@@H]1S(N)(=O)=O | 0.037 |

## C5H11BO3 (±0.018 eV)

| isomer | enthalpy above the lowest of these (eV) |
| --- | --- |
| OB(O)[C@H]1CCCOC1 | 0.000 |
| C=CCC[C@H](O)B(O)O | 0.366 |
| OB(O)[C@H](O)CC1CC1 | 0.630 |
| CO[C@H]1CC[C@H]1B(O)O | 0.793 |